Bond dissociation enthalpies, calculated (gas phase, 298.15 K, from a machine-learned potential, ±0.5 kcal/mol)

**CC(CS(C)(=O)=O)S(C)(=O)=O**

bond: radicals formed | bond dissociation enthalpy (kcal/mol)
- C-C: [CH3] + CS(=O)(=O)[CH]CS(C)(=O)=O | 88.7
- C-C: C[CH]S(C)(=O)=O + [CH2]S(C)(=O)=O | 92.0
- C-S: [CH2]C(C)S(C)(=O)=O + C[S](=O)=O | 70.3
- C-S: CC(C[S](=O)=O)S(C)(=O)=O + [CH3] | 72.7
- C-S: C[CH]CS(C)(=O)=O + C[S](=O)=O | 68.5
- C-S: CC(CS(C)(=O)=O)[S](=O)=O + [CH3] | 72.2
- C-H: [CH2]C(CS(C)(=O)=O)S(C)(=O)=O + [H] | 101.4
- C-H: C[C](CS(C)(=O)=O)S(C)(=O)=O + [H] | 94.3
- C-H: CC([CH]S(C)(=O)=O)S(C)(=O)=O + [H] | 98.4
- C-H: [CH2]S(=O)(=O)CC(C)S(C)(=O)=O + [H] | 104.8
- C-H: [CH2]S(=O)(=O)C(C)CS(C)(=O)=O + [H] | 104.5

**CC(CS)C(C)(C)C**

- C-C: [CH3] + CC(C)(C)[CH]CS | 85.6
- C-C: C[CH]C(C)(C)C + [CH2]S | 80.3
- C-S: [CH2]C(C)C(C)(C)C + [SH] | 74.1
- C-C: C[CH]CS + C[C](C)C | 81.2
- C-C: C[C](C)C(C)CS + [CH3] | 84.7
- C-H: [CH2]C(CS)C(C)(C)C + [H] | 100.7
- C-H: C[C](CS)C(C)(C)C + [H] | 94.9
- C-H: CC([CH]S)C(C)(C)C + [H] | 93.1
- S-H: CC(C[S])C(C)(C)C + [H] | 86.6
- C-H: [CH2]C(C)(C)C(C)CS + [H] | 101.9